Electron affinities of radicals (calculated, isolated molecules, 298.15 K, ±0.6 kcal/mol)

radical: anion, electron affinity (kcal/mol)
- N#C[CH]C=CC(=O)CCc1ccccc1: N#C[CH-]C=CC(=O)CCc1ccccc1, 62.7
- N#CCC=CC(=O)[CH]Cc1ccccc1: N#CCC=CC(=O)[CH-]Cc1ccccc1, 55.0
- CSc1cccc(C([NH])=O)c1N: CSc1cccc(C([NH-])=O)c1N, 74.5
- CSc1cccc(C(N)=O)c1[NH]: CSc1cccc(C(N)=O)c1[NH-], 58.6